Geometry and vibrations, computed (isolated molecules, Å, at the energy minimum)

**CCC(=O)c1n[nH]nc1C/C=N\O[Si](C)(C)C, C10H18N4O2Si**

Frequencies (harmonic, cm-1): 17, 28, 38, 50, 60, 75, 97, 126, 128, 144, 159, 165, 168, 186, 198, 206, 221, 242, 252, 285, 306, 310, 348, 421, 477, 514, 546, 561, 607, 656, 678, 698, 703, 707, 722, 734, 764, 769, 778, 813, 818, 869, 873, 888, 910, 930, 964, 973, 1002, 1027, 1053, 1097, 1118, 1177, 1200, 1236, 1283, 1285, 1287, 1290, 1294, 1336, 1343, 1371, 1390, 1423, 1452, 1456, 1459, 1461, 1462, 1465, 1466, 1467, 1479, 1502, 1508, 1534, 1551, 1684, 1742, 3023, 3031, 3032, 3042, 3056, 3067, 3080, 3106, 3111, 3113, 3114, 3121, 3121, 3128, 3134, 3138, 3205, 3669
Zero-point energy: 176.4 kcal/mol
Entropy at 298.15 K (vibrations below 60 cm^-1 counted as 60): 618.8 J/(mol K)
Rotational constants (GHz): 0.576, 0.309, 0.285

35
CCC(=O)c1n[nH]nc1C/C=N\O[Si](C)(C)C
C 4.1351 -1.1829 1.0837
C 2.9821 -1.4641 0.1391
C 2.4059 -0.2098 -0.4640
O 2.8011 0.9044 -0.1774
C 1.3106 -0.3634 -1.4406
N 0.9698 -1.5532 -1.9506
N -0.0009 -1.2503 -2.7822
N -0.3421 0.0303 -2.8645
C 0.4829 0.6270 -2.0088
C 0.4266 2.0980 -1.7548
C 0.3509 2.4349 -0.2915
N -0.5655 2.0573 0.5111
O -1.5408 1.2926 -0.1639
Si -2.3092 0.2333 0.8853
C -3.1070 1.1638 2.2781
C -3.5562 -0.5977 -0.2097
C -1.0540 -0.9824 1.5259
H 4.5208 -2.1132 1.4955
H 3.8176 -0.5446 1.9049
H 4.9443 -0.6714 0.5671
H 3.2763 -2.1233 -0.6800
H 2.1644 -1.9838 0.6452
H -0.4596 -1.9514 -3.3361
H -0.4528 2.4864 -2.2680
H 1.3131 2.5741 -2.1704
H 1.1249 3.0347 0.1654
H -2.3558 1.6841 2.8710
H -3.8092 1.9047 1.8952
H -3.6543 0.4867 2.9360
H -4.2795 0.1197 -0.5971
H -3.0654 -1.0728 -1.0600
H -4.1036 -1.3665 0.3381
H -0.5965 -1.5362 0.7036
H -1.5106 -1.7035 2.2059
H -0.2633 -0.4618 2.0683

**CCC(=O)c1nc(S(N)(=O)=O)nnc1C(=O)O, C7H8N4O5S**

Frequencies (harmonic, cm-1): 12, 28, 52, 62, 80, 107, 115, 145, 163, 203, 222, 243, 250, 276, 289, 326, 346, 363, 432, 456, 499, 513, 525, 571, 601, 646, 664, 671, 683, 716, 754, 758, 812, 844, 883, 918, 1000, 1042, 1066, 1093, 1095, 1120, 1156, 1205, 1243, 1275, 1289, 1336, 1358, 1402, 1424, 1443, 1446, 1456, 1503, 1510, 1553, 1573, 1599, 1779, 1838, 3032, 3061, 3070, 3142, 3143, 3545, 3661, 3672
Zero-point energy: 107.7 kcal/mol
Entropy at 298.15 K (vibrations below 60 cm^-1 counted as 60): 550.4 J/(mol K)
Rotational constants (GHz): 0.676, 0.281, 0.216

25
CCC(=O)c1nc(S(N)(=O)=O)nnc1C(=O)O
C 0.6308 -2.3756 3.2334
C -0.0204 -1.7358 2.0219
C 0.7282 -0.5351 1.5349
O 1.7629 -0.1128 1.9877
C 0.1811 0.1777 0.3126
N 0.4117 -0.3783 -0.8609
C 0.0681 0.3675 -1.9184
S 0.3366 -0.4207 -3.5131
N -0.0198 0.6901 -4.6278
O -0.6534 -1.4368 -3.5831
O 1.7278 -0.6840 -3.5980
N -0.4483 1.5838 -1.9208
N -0.7312 2.1159 -0.7289
C -0.4516 1.4349 0.3655
C -0.8951 2.0454 1.6640
O -0.8647 1.4231 2.6886
O -1.3455 3.2924 1.5702
H 0.0615 -3.2458 3.5515
H 1.6469 -2.6886 3.0055
H 0.6777 -1.6687 4.0583
H -0.0940 -2.4287 1.1785
H -1.0410 -1.4076 2.2366
H 0.6397 1.4526 -4.6711
H -0.9850 0.9850 -4.6220
H -1.3229 3.5501 0.6347

**CCC(=O)c1ncnc2c([C@H](N)C(=O)OC)cncc12, C13H14N4O3**

Frequencies (harmonic, cm-1): 26, 34, 39, 62, 67, 79, 130, 137, 151, 168, 174, 189, 209, 221, 250, 260, 305, 310, 318, 363, 380, 414, 448, 482, 487, 539, 576, 587, 595, 627, 671, 708, 723, 791, 811, 829, 844, 847, 886, 916, 929, 978, 986, 991, 1000, 1032, 1044, 1084, 1094, 1114, 1150, 1168, 1185, 1213, 1220, 1228, 1261, 1267, 1278, 1299, 1306, 1344, 1367, 1382, 1406, 1425, 1426, 1436, 1455, 1463, 1476, 1496, 1503, 1507, 1508, 1528, 1595, 1622, 1639, 1672, 1761, 1801, 3042, 3046, 3056, 3066, 3089, 3135, 3137, 3149, 3176, 3180, 3193, 3224, 3490, 3569
Zero-point energy: 167.0 kcal/mol
Entropy at 298.15 K (vibrations below 60 cm^-1 counted as 60): 589.2 J/(mol K)
Rotational constants (GHz): 0.695, 0.200, 0.183

34
CCC(=O)c1ncnc2c([C@H](N)C(=O)OC)cncc12
C -1.2634 3.4150 4.2995
C -1.3244 2.9341 2.8625
C -0.4936 1.7004 2.6342
O 0.1194 1.1423 3.5175
C -0.4600 1.1508 1.2233
N -1.5192 1.4203 0.4883
C -1.5484 0.9028 -0.7647
N -0.6256 0.1766 -1.3424
C 0.4858 -0.0847 -0.6006
C 1.5265 -0.8548 -1.1708
C 1.4226 -1.3619 -2.5838
N 1.5185 -0.2663 -3.5327
C 0.1817 -2.2296 -2.8021
O -0.4360 -2.2708 -3.8329
O -0.0907 -2.9878 -1.7326
C -1.2255 -3.8482 -1.8899
C 2.6281 -1.0911 -0.3917
N 2.7960 -0.6350 0.8778
C 1.8296 0.0711 1.4143
C 0.6254 0.3817 0.7220
H -1.6294 2.6499 4.9805
H -1.8715 4.3084 4.4231
H -0.2415 3.6488 4.5904
H -0.9771 3.6981 2.1621
H -2.3428 2.7068 2.5448
H -2.4377 1.1217 -1.3407
H 2.2728 -2.0293 -2.7497
H 1.4621 -0.6457 -4.4703
H 0.6934 0.3130 -3.4244
H -1.3205 -4.3793 -0.9501
H -2.1148 -3.2570 -2.0919
H -1.0635 -4.5414 -2.7109
H 3.4500 -1.6769 -0.7840
H 1.9738 0.4180 2.4258